Bond dissociation enthalpy by substituent, calculated (gas phase, 298.15 K, from a machine-learned potential, ±0.5 kcal/mol)

substituent	molecule	product	bond dissociation enthalpy (kcal/mol)
silyl	CC(=O)CC[SiH3]	CC(=O)[CH]C[SiH3] + [H]	88.7
bromo	CC(=O)CCBr	CC(=O)[CH]CBr + [H]	91.7
cyclopropyl	CC(=O)CCC1CC1	CC(=O)[CH]CC1CC1 + [H]	92.3
methoxymethyl	COCCCC(C)=O	COCC[CH]C(C)=O + [H]	92.5
hydroxy	CC(=O)CCO	CC(=O)[CH]CO + [H]	94.0